**Heats of reaction, computed (gas phase, 298.15 K, machine-learned potential, ±0.04 eV)**

| reaction | type | ΔH (eV) | ΔG (eV) |
| --- | --- | --- | --- |
| C=CC=C(C(=O)C(C)(C)C)C(F)F + C ⇌ C=CC=C(C=O)C(F)F + CC(C)(C)C | exchange of groups with methane | 0.111 | 0.075 |
| C=CC=C(C(=O)C(C)(C)C)C(F)F + Cl ⇌ C=CCC(Cl)(C(=O)C(C)(C)C)C(F)F | addition of hydrogen chloride to the C=C bond | -0.331 | 0.167 |
| C=CC=C(C(=O)C(C)(C)C)C(F)F + O ⇌ C=CCC(O)(C(=O)C(C)(C)C)C(F)F | addition of water to the C=C bond | -0.341 | 0.181 |
| C=CC=C(C(=O)C(C)(C)C)C(F)F + Br ⇌ CC(Br)C=C(C(=O)C(C)(C)C)C(F)F | addition of hydrogen bromide to the C=C bond | -0.636 | -0.163 |
| C=CC=C(C(=O)C(C)(C)C)c1ccccc1 + C ⇌ C=CC=CC(=O)C(C)(C)C + Cc1ccccc1 | exchange of groups with methane | 0.123 | -0.034 |
| C=CC=C(C(=O)C(C)(C)C)c1ccccc1 + CN ⇌ C=CC=C(C(=NC)C(C)(C)C)c1ccccc1 + O | imine formation with methylamine | 0.167 | 0.238 |
| C=CC=C(C(=O)C(C)(C)C)c1ccccc1 + BrBr ⇌ C=CC(Br)C(Br)(C(=O)C(C)(C)C)c1ccccc1 | addition of bromine to the C=C bond | -0.692 | -0.139 |
| C=CC=C(C(=O)C(C)(C)C)c1ccccc1 + C=C ⇌ CC(C)(C)C(=O)C1(c2ccccc2)C=CCCC1 | Diels-Alder reaction with ethylene | -1.561 | -0.917 |
| C=CC=C(C(=O)C(F)(F)F)C(F)F + O ⇌ C=CC(O)C(C(=O)C(F)(F)F)C(F)F | addition of water to the C=C bond | -0.285 | 0.187 |
| C=CC=C(C(=O)C(F)(F)F)C(F)F + C ⇌ C=CC=C(C(C)=O)C(F)F + FC(F)F | exchange of groups with methane | -0.255 | -0.357 |
| C=CC=C(C(=O)C(F)(F)F)C(F)F + CN ⇌ C=CC=C(C(=NC)C(F)(F)F)C(F)F + O | imine formation with methylamine | -0.120 | -0.068 |
| C=CC=C(C(=O)C(F)(F)F)C(F)F + O ⇌ C=CCC(O)(C(=O)C(F)(F)F)C(F)F | addition of water to the C=C bond | -0.313 | 0.174 |
| C=CC=C(C(=O)C(F)(F)F)S(C)=O + O ⇌ C=CC(O)C(C(=O)C(F)(F)F)S(C)=O | addition of water to the C=C bond | -0.289 | 0.200 |
| C=CC=C(C(=O)C(F)(F)F)S(C)=O + [H][H] ⇌ CCC=C(C(=O)C(F)(F)F)S(C)=O | hydrogenation of the C=C bond | -1.132 | -0.772 |
| C=CC=C(C(=O)C(F)(F)F)S(C)=O + [H][H] ⇌ C=CCC(C(=O)C(F)(F)F)S(C)=O | hydrogenation of the C=C bond | -1.044 | -0.698 |
| C=CC=C(C(=O)C(F)(F)F)S(C)=O + O ⇌ C=CC=C(S(C)=O)C(O)(O)C(F)(F)F | hydration of the carbonyl group | -0.495 | 0.040 |
| C=CC=C(C(=O)C(F)(F)F)c1ccc(N)cc1 + C ⇌ C=CC=C(C=O)c1ccc(N)cc1 + CC(F)(F)F | exchange of groups with methane | -0.268 | -0.348 |
| C=CC=C(C(=O)C(F)(F)F)c1ccc(N)cc1 + O ⇌ C=CCC(O)(C(=O)C(F)(F)F)c1ccc(N)cc1 | addition of water to the C=C bond | -0.173 | 0.332 |
| C=CC=C(C(=O)C(F)(F)F)c1ccc(N)cc1 + O[N+](=O)[O-] ⇌ C=CC=C(C(=O)C(F)(F)F)c1ccc(N)c([N+](=O)[O-])c1 + O | nitration of the aromatic ring with nitric acid | -1.397 | -1.310 |
| C=CC=C(C(=O)C(F)(F)F)c1ccc(N)cc1 + ClCl ⇌ C=CC=C(C(=O)C(F)(F)F)c1ccc(N)cc1Cl + Cl | chlorination of the aromatic ring | -1.282 | -1.250 |
| C=CC=C(C(=O)C(F)F)c1ccc(Cl)cc1 + C ⇌ C=CC=C(C=O)c1ccc(Cl)cc1 + CC(F)F | exchange of groups with methane | -0.102 | -0.206 |
| C=CC=C(C(=O)C(F)F)c1ccc(Cl)cc1 + ClCl ⇌ C=CC=C(C(=O)C(F)F)c1ccc(Cl)cc1Cl + Cl | chlorination of the aromatic ring | -1.240 | -1.207 |
| C=CC=C(C(=O)C(F)F)c1ccc(Cl)cc1 + O ⇌ C=CC(O)C(C(=O)C(F)F)c1ccc(Cl)cc1 | addition of water to the C=C bond | -0.124 | 0.351 |
| C=CC=C(C(=O)C(F)F)c1ccc(Cl)cc1 + [H][H] ⇌ C=CC=C(c1ccc(Cl)cc1)C(O)C(F)F | hydrogenation of the C=O bond | -0.837 | -0.458 |
| C=CC=C(C(=O)C(F)F)c1ccco1 + C#N ⇌ C=CC=C(c1ccco1)C(O)(C#N)C(F)F | addition of hydrogen cyanide to the carbonyl group | -0.456 | 0.050 |
| C=CC=C(C(=O)C(F)F)c1ccco1 + C=C ⇌ O=C(C(F)F)C1(c2ccco2)C=CCCC1 | Diels-Alder reaction with ethylene | -1.540 | -0.942 |
| C=CC=C(C(=O)C(F)F)c1ccco1 + O[N+](=O)[O-] ⇌ C=CC=C(C(=O)C(F)F)c1ccc([N+](=O)[O-])o1 + O | nitration of the aromatic ring with nitric acid | -1.126 | -1.053 |
| C=CC=C(C(=O)C(F)F)c1ccco1 + ClCl ⇌ C=CC=C(C(=O)C(F)F)c1occc1Cl + Cl | chlorination of the aromatic ring | -1.090 | -1.068 |
| C=CC=C(C(=O)C(N)=O)C(C)(C)C + Cl ⇌ C=CC(Cl)C(C(=O)C(N)=O)C(C)(C)C | addition of hydrogen chloride to the C=C bond | -0.477 | 0.022 |
| C=CC=C(C(=O)C(N)=O)C(C)(C)C + [H][H] ⇌ C=CCC(C(=O)C(N)=O)C(C)(C)C | hydrogenation of the C=C bond | -1.184 | -0.779 |
| C=CC=C(C(=O)C(N)=O)C(C)(C)C + C#N ⇌ C=CC=C(C(C)(C)C)C(O)(C#N)C(N)=O | addition of hydrogen cyanide to the carbonyl group | -0.296 | 0.247 |
| C=CC=C(C(=O)C(N)=O)C(C)(C)C + C=CC=C ⇌ CC(C)(C)C(=CC1CC=CCC1)C(=O)C(N)=O | Diels-Alder reaction with 1,3-butadiene | -1.632 | -0.987 |
| C=CC=C(C(=O)C(N)=O)c1ccncc1 + CN ⇌ C=CC=C(C(=NC)C(N)=O)c1ccncc1 + O | imine formation with methylamine | -0.040 | -0.018 |
| C=CC=C(C(=O)C(N)=O)c1ccncc1 + [H][H] ⇌ CCC=C(C(=O)C(N)=O)c1ccncc1 | hydrogenation of the C=C bond | -1.135 | -0.775 |
| C=CC=C(C(=O)C(N)=O)c1ccncc1 + C=CC=C ⇌ C=CC1CC=CCC1(C(=O)C(N)=O)c1ccncc1 | Diels-Alder reaction with 1,3-butadiene | -1.354 | -0.680 |
| C=CC=C(C(=O)C(N)=O)c1ccncc1 + BrBr ⇌ NC(=O)C(=O)C(=CC(Br)CBr)c1ccncc1 | addition of bromine to the C=C bond | -1.064 | -0.555 |
| C=CC=C(C(=O)C1CC1)[Si](C)(C)C + C=CC=C ⇌ C=CC1CC=CCC1(C(=O)C1CC1)[Si](C)(C)C | Diels-Alder reaction with 1,3-butadiene | -1.404 | -0.709 |
| C=CC=C(C(=O)C1CC1)[Si](C)(C)C + [H][H] ⇌ C=CCC(C(=O)C1CC1)[Si](C)(C)C | hydrogenation of the C=C bond | -1.105 | -0.734 |
| C=CC=C(C(=O)C1CC1)[Si](C)(C)C + C ⇌ C=CC=C(C)[Si](C)(C)C + O=CC1CC1 | exchange of groups with methane | 0.543 | 0.431 |
| C=CC=C(C(=O)C1CC1)[Si](C)(C)C + CO ⇌ C=CC=C(C(O)(OC)C1CC1)[Si](C)(C)C | addition of methanol to the carbonyl group | -0.190 | 0.415 |
| C=CC=C(C(=O)C1CCC1)C1CO1 + [H][H] ⇌ C=CC=C(C1CO1)C(O)C1CCC1 | hydrogenation of the C=O bond | -0.556 | -0.153 |
| C=CC=C(C(=O)C1CCC1)C1CO1 + Cl ⇌ O=C(C(=CCCCl)C1CO1)C1CCC1 | addition of hydrogen chloride to the C=C bond | -0.472 | -0.001 |
| C=CC=C(C(=O)C1CCC1)C1CO1 + O ⇌ C=CC=C(C(=O)C1CCC1)C(O)CO | opening of the epoxide with water | -1.047 | -0.552 |
| C=CC=C(C(=O)C1CCC1)C1CO1 + O ⇌ CC(O)C=C(C(=O)C1CCC1)C1CO1 | addition of water to the C=C bond | -0.342 | 0.173 |
| C=CC=C(C(=O)C1CCC1)S(C)(=O)=O + C=C ⇌ CS(=O)(=O)C1(C(=O)C2CCC2)C=CCCC1 | Diels-Alder reaction with ethylene | -1.872 | -1.241 |
| C=CC=C(C(=O)C1CCC1)S(C)(=O)=O + C=CC=C ⇌ CS(=O)(=O)C(=CC1CC=CCC1)C(=O)C1CCC1 | Diels-Alder reaction with 1,3-butadiene | -1.598 | -0.962 |
| C=CC=C(C(=O)C1CCC1)S(C)(=O)=O + C#N ⇌ C=CC=C(C(O)(C#N)C1CCC1)S(C)(=O)=O | addition of hydrogen cyanide to the carbonyl group | -0.438 | 0.106 |
| C=CC=C(C(=O)C1CCC1)S(C)(=O)=O + NO ⇌ C=CC=C(C(=NO)C1CCC1)S(C)(=O)=O + O | oxime formation | -0.547 | -0.464 |